**Conformers of CC(C)(C)[C@@H]1CCCC[C@H]2CCCC[C@H]2C1 (computed, gas phase, atoms numbered as in the SMILES, hydrogens last, from a machine-learned potential, ±0.4 kJ/mol)**

conformer  shape                                                      relative energy (kJ/mol)
1          C1-C2-C5-C6 -172°; C9 on C10 axial; C16 on C15 equatorial  0.00
2          C1-C2-C5-C6 56°                                            18.66
3          C1-C2-C5-C6 71°                                            21.48
4          C1-C2-C5-C6 -58°                                           22.89
5          C1-C2-C5-C6 53°                                            26.58